# Electron affinities of radicals, calculated (gas phase, 298.15 K, ±0.6 kcal/mol)

radical: anion; electron affinity (kcal/mol)
CS(=O)(=O)c1cccc(C(=O)CC[NH])c1: CS(=O)(=O)c1cccc(C(=O)CC[NH-])c1; 43.5
CS[CH]C(=O)c1cccc(-c2ccccc2)c1: CS[CH-]C(=O)c1cccc(-c2ccccc2)c1; 48.3
CS(=O)(=O)c1cccc(C(=O)[CH]O)c1: CS(=O)(=O)c1cccc(C(=O)[CH-]O)c1; 49.7
CS(=O)(=O)c1cccc(C(=O)[CH]S)c1: CS(=O)(=O)c1cccc(C(=O)[CH-]S)c1; 55.0
CS(=O)(=O)c1cccc(C(=O)[CH]CN)c1: CS(=O)(=O)c1cccc(C(=O)[CH-]CN)c1; 57.7
[CH2]S(=O)(=O)c1cccc(C(=O)CCN)c1: [CH2-]S(=O)(=O)c1cccc(C(=O)CCN)c1; 60.0
[CH2]S(=O)(=O)c1cccc(C(=O)CS)c1: [CH2-]S(=O)(=O)c1cccc(C(=O)CS)c1; 60.5
[CH2]S(=O)(=O)c1cccc(C(=O)CCO)c1: [CH2-]S(=O)(=O)c1cccc(C(=O)CCO)c1; 62.3
[CH2]S(=O)(=O)c1cccc(C(=O)CC=O)c1: [CH2-]S(=O)(=O)c1cccc(C(=O)CC=O)c1; 62.9
[CH2]S(=O)(=O)c1cccc(C(=O)CO)c1: [CH2-]S(=O)(=O)c1cccc(C(=O)CO)c1; 63.3
CS(=O)(=O)c1cccc(C(=O)[CH]CO)c1: CS(=O)(=O)c1cccc(C(=O)[CH-]CO)c1; 63.6
CS(=O)(=O)c1cccc(C(=O)C[O])c1: CS(=O)(=O)c1cccc(C(=O)C[O-])c1; 67.0
CS(=O)(=O)c1cccc(C(=O)C[S])c1: CS(=O)(=O)c1cccc(C(=O)C[S-])c1; 69.3
CS(=O)(=O)c1cccc(C(=O)CC[O])c1: CS(=O)(=O)c1cccc(C(=O)CC[O-])c1; 70.0
CS(=O)(=O)c1cccc(C(=O)[CH]C=O)c1: CS(=O)(=O)c1cccc(C(=O)[CH-]C=O)c1; 77.7